## Conformers (computed, isolated molecules, atoms numbered as in the SMILES, hydrogens last, ±0.4 kJ/mol)

### CCN1CCO[C@H](C(C)C)C1

conformer: shape | energy above the lowest (kJ/mol)
1: C1-C2-N3-C4 -67°; O6-C7-C8-C9 -180°; C2 on N3 equatorial; C8 on C7 equatorial | 0.0
2: C1-C2-N3-C4 -171°; O6-C7-C8-C9 -180°; C2 on N3 equatorial; C8 on C7 equatorial | 0.1
3: C1-C2-N3-C4 -68°; O6-C7-C8-C9 -63°; C2 on N3 equatorial; C8 on C7 equatorial | 2.6
4: C1-C2-N3-C4 -172°; O6-C7-C8-C9 171°; C2 on N3 equatorial; C8 on C7 equatorial | 2.6
5: C1-C2-N3-C4 63°; O6-C7-C8-C9 64°; C2 on N3 equatorial; C8 on C7 equatorial | 7.4

### CCN1CCO[C@H](C2CC2)C1

1: C1-C2-N3-C4 -67°; O6-C7-C8-C9 152°; C2 on N3 equatorial; C8 on C7 equatorial | 0.0
2: C1-C2-N3-C4 -171°; O6-C7-C8-C9 33°; C2 on N3 equatorial; C8 on C7 equatorial | 1.2